A distorted molecule: calculated positions (Å) and forces (eV/Å, ±0.009); atoms in the order of the SMILES, hydrogens last

**CS(=O)(=O)C/C=N/O**

Energy above the relaxed shape: 0.566 eV

Positions:
C1 -1.038 -1.164 1.126
S2 -1.275 -0.638 -0.559
O3 -1.737 -1.836 -1.370
O4 -2.190 0.521 -0.672
C5 0.358 -0.188 -1.154
C6 0.820 1.056 -0.494
N7 1.794 0.913 0.334
O8 2.060 2.198 0.881
H9 -2.040 -1.370 1.501
H10 -0.673 -0.241 1.638
H11 -0.365 -1.990 1.222
H12 0.217 -0.174 -2.263
H13 1.026 -1.010 -0.932
H14 0.332 1.975 -0.696
H15 2.887 2.031 1.436

Forces:
C1 -0.435 2.177 0.239
S2 -3.564 -2.181 -3.344
O3 1.718 2.741 2.285
O4 2.126 -1.495 0.954
C5 -0.504 -0.272 -0.628
C6 0.889 -1.373 0.077
N7 -0.642 1.337 -0.299
O8 1.949 -0.888 1.206
H9 0.103 -0.177 -0.123
H10 -0.066 -0.861 -0.129
H11 0.300 -0.381 -0.171
H12 0.058 0.380 0.906
H13 0.068 -0.214 0.154
H14 -0.259 0.857 -0.007
H15 -1.741 0.349 -1.121